Electron affinities of radicals, calculated (isolated molecules, 298.15 K, machine-learned potential, ±0.5 kcal/mol)

{"radical": "CSC1(Cl)CCC1N[O]", "anion": "CSC1(Cl)CCC1N[O-]", "electron_affinity_kcal_per_mol": 24.9}
{"radical": "CSC1(Cl)CCC1[N]O", "anion": "CSC1(Cl)CCC1[N-]O", "electron_affinity_kcal_per_mol": 26.0}
{"radical": "CSC1(C[NH])CS1", "anion": "CSC1(C[NH-])CS1", "electron_affinity_kcal_per_mol": 30.0}
{"radical": "CSC1(C(C)C)[N]C1C", "anion": "CSC1(C(C)C)[N-]C1C", "electron_affinity_kcal_per_mol": 38.4}
{"radical": "CSC1(N)CC1[S]", "anion": "CSC1(N)CC1[S-]", "electron_affinity_kcal_per_mol": 54.7}
{"radical": "CSC1(Cl)O[C](S(=O)(=O)NCCCCO)CC(O)O1", "anion": "CSC1(Cl)O[C-](S(=O)(=O)NCCCCO)CC(O)O1", "electron_affinity_kcal_per_mol": 59.0}
{"radical": "CSC1(F)OC(C=O)CCC1[O]", "anion": "CSC1(F)OC(C=O)CCC1[O-]", "electron_affinity_kcal_per_mol": 64.1}
{"radical": "CSC1(C[N]c2ccnc3cnccc23)CCCC1(C)C(C)(C)C", "anion": "CSC1(C[N-]c2ccnc3cnccc23)CCCC1(C)C(C)(C)C", "electron_affinity_kcal_per_mol": 65.2}
{"radical": "CSC1(Cl)OC(O)CC(S(=O)(=O)[N]CCCCO)O1", "anion": "CSC1(Cl)OC(O)CC(S(=O)(=O)[N-]CCCCO)O1", "electron_affinity_kcal_per_mol": 87.9}